## Computed enthalpies of isomers (isolated molecules, 298.15 K, machine-learned potential, ±0.3 kcal/mol)

### C10H19N5S

isomer: enthalpy above the lowest of these (kcal/mol)
NC[C@H]1CCCCC[C@@H]1NCc1nnns1: 1.6
NC[C@H]1CCCCC[C@H]1NCc1nnns1: 0.0

### C17H20N6O

C[C@H](c1ccc(/C=C/c2c[nH]nn2)c(C(C)(C)C)c1)c1nnno1: 0.0
C[C@H](c1ccc(/C=C\c2c[nH]nn2)c(C(C)(C)C)c1)c1nnno1: 0.1

### C6H10ClN

C=CC/C=N\CCCl: 3.3
C=CC/C=N/CCCl: 0.0